Calculated isomers (isolated molecules, 298.15 K)

C7H7NO3 (±2 kJ/mol):

isomer	ΔH relative to the lowest isomer listed (kJ/mol)
CC(=O)[C@H]1C[C@H](C#N)OC1=O	0
CC(=O)[C@H]1C[C@@H](C#N)C(=O)O1	4
C#C[C@H]1CC(=O)N(C(=O)O)C1	23
O=C1N[C@H](O)[C@@H]1c1ccco1	66
C#C[C@H]1C[C@H](C(N)=O)C(=O)O1	68
C#C[C@H]1C[C@H](C(N)=O)OC1=O	73
C#CN1C[C@H](C(=O)O)CC1=O	90
C#C[C@H]1C(=O)N[C@H]1CC(=O)O	116
C#C[C@H]1NC(=O)[C@H]1CC(=O)O	122
C#C[C@H]1C(=O)NC(=O)[C@@H]1OC	134
C#C[C@H]1C(=O)N[C@@H]1OC(C)=O	141
C#C[C@H]1C(=O)N[C@H]1C(=O)OC	179

C15H27ClNOP (±3 kJ/mol):

isomer	ΔH relative to the lowest isomer listed (kJ/mol)
CP(C)[C@]1(C(=O)NC2CCCCC2)CCC[C@@H](Cl)C1	0
CP(C)N1COC[C@H]2CCC[C@H]3CCC[C@]3(Cl)C[C@H]21	123

C11H9F3O2 (±1.1 kJ/mol):

isomer	ΔH relative to the lowest isomer listed (kJ/mol)
O=C1OC[C@H](c2ccccc2)[C@H]1C(F)(F)F	0
O=C1OC[C@H](c2ccccc2)[C@@H]1C(F)(F)F	8